Computed conformers of CC(=O)OC/C(=N\O)c1ccc(Cl)cc1 (gas phase, atoms numbered as in the SMILES, hydrogens last, machine-learned potential, ±0.4 kJ/mol)

| conformer | shape | energy above the lowest (kJ/mol) |
| --- | --- | --- |
| 1 | C1-C2-O4-C5 176°; C2-O4-C5-C6 -69°; O4-C5-C6-N7 164°; C6-N7-O8-H21 -178°; C5-C6-C9-C10 -41° | 0.00 |
| 2 | C1-C2-O4-C5 -178°; C2-O4-C5-C6 124°; O4-C5-C6-N7 126°; C6-N7-O8-H21 -180°; C5-C6-C9-C10 -29° | 0.78 |
| 3 | C1-C2-O4-C5 179°; C2-O4-C5-C6 -124°; O4-C5-C6-N7 -128°; C6-N7-O8-H21 179°; C5-C6-C9-C10 -151° | 0.85 |
| 4 | C1-C2-O4-C5 -178°; C2-O4-C5-C6 176°; O4-C5-C6-N7 -97°; C6-N7-O8-H21 -180°; C5-C6-C9-C10 -18° | 4.09 |
| 5 | C1-C2-O4-C5 179°; C2-O4-C5-C6 177°; O4-C5-C6-N7 104°; C6-N7-O8-H21 180°; C5-C6-C9-C10 6° | 4.20 |